**Bond dissociation enthalpy by substituent (calculated, gas phase, 298.15 K, from a machine-learned potential, ±2 kJ/mol)**

substituent	molecule	product	bond dissociation enthalpy (kJ/mol)
carboxy	N#Cc1ccc(C(=O)C(=O)C(=O)O)cc1	N#Cc1ccc([C]=O)cc1 + O=[C]C(=O)O	296.2
methylthio	CSC(=O)C(=O)c1ccc(C#N)cc1	CS[C]=O + N#Cc1ccc([C]=O)cc1	298.7
H	N#Cc1ccc(C(=O)C=O)cc1	N#Cc1ccc([C]=O)cc1 + [CH]=O	299.8
4-pyridyl	N#Cc1ccc(C(=O)C(=O)c2ccncc2)cc1	N#Cc1ccc([C]=O)cc1 + O=[C]c1ccncc1	306.1
2-hydroxyethyl	N#Cc1ccc(C(=O)C(=O)CCO)cc1	N#Cc1ccc([C]=O)cc1 + O=[C]CCO	306.6
hydroxymethyl	N#Cc1ccc(C(=O)C(=O)CO)cc1	N#Cc1ccc([C]=O)cc1 + O=[C]CO	310.0
acetoxy	CC(=O)OC(=O)C(=O)c1ccc(C#N)cc1	CC(=O)O[C]=O + N#Cc1ccc([C]=O)cc1	326.2
hydroxy	N#Cc1ccc(C(=O)C(=O)O)cc1	N#Cc1ccc([C]=O)cc1 + O=[C]O	335.0